**Computed geometry of O=Cc1cc(/C=C/c2snnc2C(=O)Oc2ncon2)c[nH]1, C12H7N5O4S (gas phase, Å, at the energy minimum)**

Rotational constants (GHz): 0.351, 0.116, 0.088

29
O=Cc1cc(/C=C/c2snnc2C(=O)Oc2ncon2)c[nH]1 C12H7N5O4S
C 1.541 0.926 -1.268
C 1.919 -1.153 -0.007
H -0.647 -1.891 1.344
H -1.622 -3.938 3.022
C -0.601 2.273 -1.388
N -2.584 4.418 -0.503
N 1.488 2.863 -2.548
N 2.700 2.527 -2.760
S 3.094 1.090 -1.940
H 0.084 -0.102 -0.076
C 1.113 -0.148 -0.400
O -1.287 1.610 -0.661
H -4.519 5.127 0.041
C 1.514 -2.243 0.851
C -3.850 4.631 -0.640
H 2.951 -1.172 -0.344
C 0.244 -2.488 1.440
C 0.351 -3.652 2.172
H 1.956 -4.959 2.491
C 0.804 2.008 -1.728
N 1.635 -4.117 2.046
O -1.060 3.395 -2.022
C -0.615 -4.378 2.973
N -3.314 3.585 -2.481
O -0.339 -5.407 3.559
C -2.312 3.768 -1.673
C 2.345 -3.281 1.256
O -4.369 4.175 -1.780
H 3.380 -3.464 1.023